# Heats of reaction (computed, isolated molecules, 298.15 K, from a machine-learned potential, ±3 kJ/mol)

reaction: type; ΔH (kJ/mol)
CC(=O)OCCCCCC(F)(F)F + ClCl -> CC(=O)OCCCCC(Cl)C(F)(F)F + Cl: chlorination of a saturated carbon; -111.0
CC(=O)OCCCCCC(F)(F)F + O -> CC(=O)O + OCCCCCC(F)(F)F: hydrolysis of the C(=O)-O bond; 15.8
COCC(=O)CC(=O)O + C -> CCC(=O)O + COCC=O: exchange of groups with methane; 35.3
COCC(=O)CC(=O)O + C#N -> COCC(O)(C#N)CC(=O)O: addition of hydrogen cyanide to the carbonyl group; -57.3
N#CCOC(=O)C(O)S + O -> NC(=O)COC(=O)C(O)S: addition of water to the C≡N bond; -103.3
N#CCOC(=O)C(O)S + C -> CC(O)S + N#CCOC=O: exchange of groups with methane; 21.5